A relaxed molecule, calculated positions (Å). Atoms in the order of the SMILES, hydrogens last

O=C(CCF)O/N=C\CCO:

atom x y z
O1 -0.926 0.638 2.772
C2 -0.653 -0.120 1.884
C3 -0.759 -1.615 1.979
C4 -1.263 -2.006 3.348
F5 -1.322 -3.392 3.411
O6 -0.211 0.423 0.711
N7 0.089 -0.543 -0.284
C8 0.497 0.052 -1.335
C9 0.660 1.526 -1.522
C10 1.301 1.851 -2.852
O11 0.436 1.356 -3.865
H12 0.215 -2.060 1.783
H13 -1.422 -1.984 1.199
H14 -0.595 -1.661 4.134
H15 -2.261 -1.618 3.537
H16 0.732 -0.622 -2.150
H17 1.252 1.932 -0.702
H18 -0.321 2.001 -1.461
H19 2.285 1.379 -2.922
H20 1.434 2.931 -2.943
H21 0.831 1.529 -4.721

Angles: O1–C2–C3 125°, O1–C2–O6 117°, C3–C2–O6 118°, C2–C3–C4 110°, C3–C4–F5 108°, C2–O6–N7 114°, O6–N7–C8 109°, N7–C8–C9 127°, C8–C9–C10 112°, C9–C10–O11 107°